Conformers of OB(O)[C@H]1CCC[C@@H](F)C1 (calculated, gas phase, atoms numbered as in the SMILES, hydrogens last, ±0.1 kcal/mol):

| conformer | shape | relative energy (kcal/mol) |
| --- | --- | --- |
| 1 | H11-O1-B2-O3 0°; O1-B2-O3-H12 180°; O1-B2-C4-C5 -20°; B2 on C4 equatorial; F9 on C8 equatorial | 0.00 |
| 2 | H11-O1-B2-O3 1°; O1-B2-O3-H12 180°; O1-B2-C4-C5 -43°; B2 on C4 equatorial; F9 on C8 equatorial | 0.09 |
| 3 | H11-O1-B2-O3 0°; O1-B2-O3-H12 1°; O1-B2-C4-C5 -114°; B2 on C4 equatorial; F9 on C8 equatorial | 2.37 |
| 4 | H11-O1-B2-O3 0°; O1-B2-O3-H12 180°; O1-B2-C4-C5 62° | 5.35 |
| 5 | H11-O1-B2-O3 1°; O1-B2-O3-H12 180°; O1-B2-C4-C5 -55° | 5.82 |